Calculated reaction energies (gas phase, 298.15 K, ±4 kJ/mol)

| reaction | type | heat of reaction (kJ/mol) | Gibbs energy of reaction (kJ/mol) |
| --- | --- | --- | --- |
| CC(C)(C)CC(=O)O + Nc1cccc(CO)c1 ⇌ CC(C)(C)CC(=O)Nc1cccc(CO)c1 + O | reverse of the hydrolysis of the C(=O)-N bond | -9.0 | 0.4 |
| CCC(C)(C)C + O=CNc1cccc(CO)c1 ⇌ CC(C)(C)CC(=O)Nc1cccc(CO)c1 + C | reverse of the exchange of groups with methane | -38.9 | -26.4 |
| CC(C)(C)CC(=O)Nc1cc(CO)ccc1[N+](=O)[O-] + O ⇌ CC(C)(C)CC(=O)Nc1cccc(CO)c1 + O[N+](=O)[O-] | reverse of the nitration of the aromatic ring with nitric acid | 129.6 | 121.4 |
| CC(C)(C)CC(=O)Nc1cccc(C=O)c1 + [H][H] ⇌ CC(C)(C)CC(=O)Nc1cccc(CO)c1 | reverse of the loss of hydrogen from the alcohol | -56.7 | -22.0 |
| CC(C)(C)CC(=O)Nc1cccc(C(O)Cl)c1 + Cl ⇌ CC(C)(C)CC(=O)Nc1cccc(CO)c1 + ClCl | reverse of the chlorination of a saturated carbon | 138.0 | 133.6 |
| CC(C)(C)CC(=O)Nc1cc(CO)ccc1Cl + Cl ⇌ CC(C)(C)CC(=O)Nc1cccc(CO)c1 + ClCl | reverse of the chlorination of the aromatic ring | 127.2 | 123.9 |
| CC(C)(C)CC(=O)Nc1cccc(CO)c1Cl + Cl ⇌ CC(C)(C)CC(=O)Nc1cccc(CO)c1 + ClCl | reverse of the chlorination of the aromatic ring | 126.0 | 121.0 |
| CC(C)(C)CC(=O)Nc1ccc([N+](=O)[O-])c(CO)c1 + O ⇌ CC(C)(C)CC(=O)Nc1cccc(CO)c1 + O[N+](=O)[O-] | reverse of the nitration of the aromatic ring with nitric acid | 125.9 | 115.3 |
| CC(C)(C)C(Cl)C(=O)Nc1cccc(F)c1 + Cl ⇌ CC(C)(C)CC(=O)Nc1cccc(F)c1 + ClCl | reverse of the chlorination of a saturated carbon | 122.1 | 117.9 |
| CC(C)(C)CC(=O)Nc1ccc([N+](=O)[O-])c(F)c1 + O ⇌ CC(C)(C)CC(=O)Nc1cccc(F)c1 + O[N+](=O)[O-] | reverse of the nitration of the aromatic ring with nitric acid | 100.8 | 94.2 |
| CC(C)(C)CC(=O)O + Nc1cccc(F)c1 ⇌ CC(C)(C)CC(=O)Nc1cccc(F)c1 + O | reverse of the hydrolysis of the C(=O)-N bond | -7.2 | 1.5 |
| CC(C)(CCl)CC(=O)Nc1cccc(F)c1 + Cl ⇌ CC(C)(C)CC(=O)Nc1cccc(F)c1 + ClCl | reverse of the chlorination of a saturated carbon | 130.3 | 125.4 |
| CC(C)(C)CC(=O)Nc1cc(F)cc([N+](=O)[O-])c1 + O ⇌ CC(C)(C)CC(=O)Nc1cccc(F)c1 + O[N+](=O)[O-] | reverse of the nitration of the aromatic ring with nitric acid | 122.9 | 116.1 |
| CC(=O)Nc1cccc(F)c1 + CC(C)(C)C ⇌ CC(C)(C)CC(=O)Nc1cccc(F)c1 + C | reverse of the exchange of groups with methane | -8.5 | 0.3 |
| CC(C)(C)CC(=O)Nc1ccc(Cl)c(F)c1 + Cl ⇌ CC(C)(C)CC(=O)Nc1cccc(F)c1 + ClCl | reverse of the chlorination of the aromatic ring | 110.9 | 108.3 |
| CC(C)(C)CC(=O)Nc1cc(F)ccc1Cl + Cl ⇌ CC(C)(C)CC(=O)Nc1cccc(F)c1 + ClCl | reverse of the chlorination of the aromatic ring | 124.8 | 121.4 |
| CC(C)(C)CC(=O)Nc1ccc(Cl)c(N)c1 + Cl ⇌ CC(C)(C)CC(=O)Nc1cccc(N)c1 + ClCl | reverse of the chlorination of the aromatic ring | 126.9 | 123.7 |
| CCC(C)(C)C + Nc1cccc(NC=O)c1 ⇌ CC(C)(C)CC(=O)Nc1cccc(N)c1 + C | reverse of the exchange of groups with methane | -38.6 | -26.1 |
| CC(C)(C)C(Cl)C(=O)Nc1cccc(N)c1 + Cl ⇌ CC(C)(C)CC(=O)Nc1cccc(N)c1 + ClCl | reverse of the chlorination of a saturated carbon | 122.4 | 118.3 |
| CC + CC(C)CC(=O)Nc1cccc(N)c1 ⇌ CC(C)(C)CC(=O)Nc1cccc(N)c1 + C | reverse of the exchange of groups with methane | -18.6 | -11.3 |
| CC(C)(C)CC(=O)Nc1cccc(N)c1[N+](=O)[O-] + O ⇌ CC(C)(C)CC(=O)Nc1cccc(N)c1 + O[N+](=O)[O-] | reverse of the nitration of the aromatic ring with nitric acid | 126.2 | 117.1 |
| CC(C)(C)CC(=O)Nc1ccc([N+](=O)[O-])c(N)c1 + O ⇌ CC(C)(C)CC(=O)Nc1cccc(N)c1 + O[N+](=O)[O-] | reverse of the nitration of the aromatic ring with nitric acid | 141.0 | 135.4 |
| CC(C)(CCl)CC(=O)Nc1cccc(N)c1 + Cl ⇌ CC(C)(C)CC(=O)Nc1cccc(N)c1 + ClCl | reverse of the chlorination of a saturated carbon | 129.5 | 124.7 |
| CC(C)(C)CC(=O)Nc1cc(N)cc(Cl)c1 + Cl ⇌ CC(C)(C)CC(=O)Nc1cccc(N)c1 + ClCl | reverse of the chlorination of the aromatic ring | 124.1 | 121.4 |